Electron affinities of radicals, computed (isolated molecules, 298.15 K, from a machine-learned potential, ±2 kJ/mol):

| radical | anion | electron affinity (kJ/mol) |
| --- | --- | --- |
| N#C[C]1CCCC(Br)O1 | N#C[C-]1CCCC(Br)O1 | 150 |
| N#C[C]1CCCC(C(=O)O)O1 | N#C[C-]1CCCC(C(=O)O)O1 | 178 |
| N#C[C]1CCCC(C(N)=O)O1 | N#C[C-]1CCCC(C(N)=O)O1 | 150 |
| N#CC1CCC[C](C(N)=O)O1 | N#CC1CCC[C-](C(N)=O)O1 | 158 |
| N#CC1CCCC(C([NH])=O)O1 | N#CC1CCCC(C([NH-])=O)O1 | 334 |
| N#C[C]1CCCC(C=O)O1 | N#C[C-]1CCCC(C=O)O1 | 160 |
| N#C[C]1CCCC(CO)O1 | N#C[C-]1CCCC(CO)O1 | 135 |
| N#CC1CCCC(C[O])O1 | N#CC1CCCC(C[O-])O1 | 219 |
| N#C[C]1CCCC(Cc2ccccc2)O1 | N#C[C-]1CCCC(Cc2ccccc2)O1 | 119 |
| N#C[C]1CCCC(Cl)O1 | N#C[C-]1CCCC(Cl)O1 | 147 |
| N#C[C]1CCCC(O)O1 | N#C[C-]1CCCC(O)O1 | 127 |
| N#CC1CCCC([O])O1 | N#CC1CCCC([O-])O1 | 289 |